Calculated enthalpies of homolysis (gas phase, 298.15 K, ±0.7 kcal/mol)

O=C(NCc1cn[nH]c1)Nc1cccc2cnc3nc[nH]c3c12

bond	radicals formed	enthalpy of homolysis (kcal/mol)
C-N	O=[C]Nc1cccc2cnc3nc[nH]c3c12 + [NH]Cc1cn[nH]c1	104.1
C-N	[NH]C(=O)Nc1cccc2cnc3nc[nH]c3c12 + [CH2]c1cn[nH]c1	88.8
C-C	[CH2]NC(=O)Nc1cccc2cnc3nc[nH]c3c12 + [c]1cn[nH]c1	108.0
C-N	O=[C]NCc1cn[nH]c1 + [NH]c1cccc2cnc3nc[nH]c3c12	78.8
C-N	[NH]C(=O)NCc1cn[nH]c1 + [c]1cccc2cnc3nc[nH]c3c12	111.5
N-H	O=C([N]Cc1cn[nH]c1)Nc1cccc2cnc3nc[nH]c3c12 + hydrogen atom ([H])	106.5
C-H	O=C(N[CH]c1cn[nH]c1)Nc1cccc2cnc3nc[nH]c3c12 + hydrogen atom ([H])	93.4
C-H	O=C(NCc1[c]n[nH]c1)Nc1cccc2cnc3nc[nH]c3c12 + hydrogen atom ([H])	117.5
N-H	O=C(NCC1=C[N]N=C1)Nc1cccc2cnc3nc[nH]c3c12 + hydrogen atom ([H])	112.0
C-H	O=C(NCc1[c][nH]nc1)Nc1cccc2cnc3nc[nH]c3c12 + hydrogen atom ([H])	119.5
N-H	O=C([N]c1cccc2cnc3nc[nH]c3c12)NCc1cn[nH]c1 + hydrogen atom ([H])	89.9
C-H	O=C(NCc1cn[nH]c1)Nc1[c]ccc2cnc3nc[nH]c3c12 + hydrogen atom ([H])	114.5
C-H	O=C(NCc1cn[nH]c1)Nc1c[c]cc2cnc3nc[nH]c3c12 + hydrogen atom ([H])	113.5
C-H	O=C(NCc1cn[nH]c1)Nc1cc[c]c2cnc3nc[nH]c3c12 + hydrogen atom ([H])	113.7
C-H	O=C(NCc1cn[nH]c1)Nc1cccc2[c]nc3nc[nH]c3c12 + hydrogen atom ([H])	106.7
C-H	O=C(NCc1cn[nH]c1)Nc1cccc2cnc3n[c][nH]c3c12 + hydrogen atom ([H])	116.7
N-H	O=C(NCc1cn[nH]c1)Nc1cccc2cnc3c(c12)[N]C=N3 + hydrogen atom ([H])	92.3

COC(=O)C1CCCC(C(=O)O)C1

bond	radicals formed	enthalpy of homolysis (kcal/mol)
C-O	methyl radical ([CH3]) + [O]C(=O)C1CCCC(C(=O)O)C1	87.2
C-O	methoxy radical (C[O]) + O=[C]C1CCCC(C(=O)O)C1	100.1
C-C	CO[C]=O + O=C(O)C1C[CH]CCC1	92.5
C-C	COC(=O)C1C[CH]CCC1 + O=[C]O	91.6
C-O	COC(=O)C1CCCC([C]=O)C1 + hydroxyl radical ([OH])	109.2
C-H	[CH2]OC(=O)C1CCCC(C(=O)O)C1 + hydrogen atom ([H])	99.6
C-H	COC(=O)[C]1CCCC(C(=O)O)C1 + hydrogen atom ([H])	91.1
C-H	COC(=O)C1[CH]CCC(C(=O)O)C1 + hydrogen atom ([H])	99.5
C-H	COC(=O)C1C[CH]CC(C(=O)O)C1 + hydrogen atom ([H])	99.2
C-H	COC(=O)C1CC[CH]C(C(=O)O)C1 + hydrogen atom ([H])	100.0
C-H	COC(=O)C1CCC[C](C(=O)O)C1 + hydrogen atom ([H])	91.3
O-H	COC(=O)C1CCCC(C([O])=O)C1 + hydrogen atom ([H])	109.0
C-H	COC(=O)C1[CH]C(C(=O)O)CCC1 + hydrogen atom ([H])	100.5